Computed positions (Å) and forces (eV/Å, ±0.009), one bond to hydrogen stretched or pressed. Atoms in the order of the SMILES, hydrogens last

molecule	bond	relaxed length (Å)	length (Å)	force on H, away from its neighbour (eV/Å)	energy above the relaxed shape (eV)
CO[C@@](N)(O)CCCO	O9–H22	0.96	1.06	-3.40	0.18

## CO[C@@](N)(O)CCCO

atom x y z Fx Fy Fz
C1 -1.22 -0.79 -1.77 0.00 -0.04 -0.02
O2 0.01 -0.94 -1.09 -0.01 0.00 -0.04
C3 -0.07 -1.03 0.33 0.05 0.01 0.06
N4 -0.98 -2.08 0.69 -0.01 0.00 -0.04
O5 1.21 -1.36 0.76 -0.01 0.00 -0.02
C6 -0.57 0.29 0.94 -0.01 0.03 -0.01
C7 -0.02 1.57 0.32 0.00 0.04 0.04
C8 1.49 1.77 0.35 -0.05 0.01 -0.09
O9 2.20 0.85 -0.47 -1.93 -1.02 -2.47
H10 -1.72 0.15 -1.52 -0.02 0.02 0.01
H11 -1.90 -1.61 -1.54 0.02 0.01 0.00
H12 -0.99 -0.79 -2.83 -0.01 0.00 0.00
H13 -0.50 -2.96 0.53 0.00 -0.01 0.01
H14 -1.19 -2.03 1.68 0.00 0.00 0.00
H15 1.82 -0.70 0.39 -0.01 0.02 -0.01
H16 -0.32 0.26 2.00 0.01 -0.01 0.01
H17 -1.66 0.32 0.86 0.00 0.00 0.00
H18 -0.47 2.42 0.85 0.00 -0.01 0.00
H19 -0.35 1.66 -0.72 0.00 0.00 -0.02
H20 1.87 1.65 1.37 0.01 -0.02 0.00
H21 1.72 2.79 0.03 -0.01 -0.02 0.01
H22 1.56 0.54 -1.25 1.99 0.99 2.58